Isomers (computed, isolated molecules, 298.15 K)

C9H12O2 (±0.9 kJ/mol)

| isomer | ΔH relative to the lowest isomer listed (kJ/mol) |
| --- | --- |
| O=CC/C=C/C(=O)CC1CC1 | 0 |
| O=CC/C=C\C(=O)CC1CC1 | 0 |

C8H13NO2S (±0.9 kJ/mol)

| isomer | ΔH relative to the lowest isomer listed (kJ/mol) |
| --- | --- |
| CS/C=N/OC(=O)CC1CCC1 | 0 |
| CS/C=N\OC(=O)CC1CCC1 | 2 |

C10H7F4N (±3 kJ/mol)

| isomer | ΔH relative to the lowest isomer listed (kJ/mol) |
| --- | --- |
| N#Cc1ccc([C@H](F)CC(F)(F)F)cc1 | 0 |
| N#CC[C@H](F)c1ccc(C(F)(F)F)cc1 | 11 |

C9H15O2PS (±1 kJ/mol)

| isomer | ΔH relative to the lowest isomer listed (kJ/mol) |
| --- | --- |
| CP(C)[C@H](O)[C@@H](O)Cc1cccs1 | 0 |
| CP(C)[C@H](O)[C@H](O)Cc1cccs1 | 1 |